Geometry and vibrations of O=C(O[C@H]1CCCCc2cccc(F)c21)c1ncccn1, C16H15FN2O2 (calculated, isolated molecules, Å, at the energy minimum)

Vibrational wavenumbers, cm⁻¹: 23, 28, 42, 58, 82, 106, 150, 154, 206, 211, 249, 277, 284, 301, 337, 364, 397, 399, 402, 458, 490, 514, 521, 533, 576, 608, 633, 653, 681, 724, 736, 759, 791, 807, 817, 821, 853, 861, 893, 897, 912, 930, 972, 981, 987, 1003, 1008, 1013, 1035, 1062, 1088, 1092, 1109, 1118, 1132, 1171, 1177, 1194, 1209, 1213, 1233, 1269, 1280, 1288, 1299, 1304, 1332, 1348, 1364, 1383, 1385, 1397, 1409, 1417, 1462, 1471, 1486, 1488, 1495, 1501, 1506, 1516, 1610, 1617, 1632, 1664, 1800, 3022, 3031, 3042, 3044, 3071, 3078, 3092, 3100, 3124, 3181, 3181, 3184, 3200, 3220, 3221
Zero-point energy: 179.9 kcal/mol
Entropy at 298.15 K (vibrations below 60 cm^-1 counted as 60): 553.4 J/(mol K)
Rotational constants (GHz): 0.548, 0.192, 0.183

36
C16H15FN2O2
O -0.8718 0.3112 2.9326
C 0.0369 0.3541 2.1480
O 0.0095 -0.1147 0.9003
C -1.2611 -0.6552 0.4555
C -2.2541 0.4705 0.1697
C -1.6896 1.6621 -0.5961
C -1.1791 1.3678 -2.0016
C 0.0234 0.4196 -2.0516
C -0.3441 -1.0339 -1.8994
C -0.0945 -1.9110 -2.9527
C -0.4365 -3.2569 -2.8757
C -1.0403 -3.7533 -1.7314
C -1.2783 -2.8735 -0.6906
F -1.8637 -3.3681 0.4180
C -0.9511 -1.5247 -0.7317
C 1.3812 0.9680 2.4588
N 1.7553 0.9145 3.7351
C 2.9350 1.4670 4.0153
C 3.7161 2.0788 3.0454
C 3.2134 2.0833 1.7536
N 2.0447 1.5200 1.4425
H -1.6545 -1.2692 1.2611
H -2.6427 0.8194 1.1259
H -3.0899 0.0289 -0.3786
H -2.4752 2.4175 -0.6572
H -0.8776 2.1080 -0.0162
H -0.8851 2.3144 -2.4589
H -1.9868 0.9595 -2.6156
H 0.7391 0.7075 -1.2790
H 0.5233 0.5326 -3.0140
H 0.3754 -1.5287 -3.8488
H -0.2340 -3.9167 -3.7070
H -1.3224 -4.7899 -1.6274
H 3.2556 1.4175 5.0477
H 4.6674 2.5286 3.2847
H 3.7563 2.5449 0.9393